**Bond lengths and angles, computed (gas phase, atoms numbered as in the SMILES, hydrogens last)**

C#CC/C=C/C(=C)P(C)C

bond	length (Å)
C1#C2	1.205
C2-C3	1.460
C3-C4	1.505
C4=C5	1.337
C5-C6	1.467
C6=C7	1.344
C6-P8	1.830
P8-C9	1.841
P8-C10	1.832

angle	value (degrees)
C1-C2-C3	179.6
C2-C3-C4	114.7
C3-C4-C5	125.1
C4-C5-C6	125.4
C5-C6-C7	118.9
C5-C6-P8	117.6
C7-C6-P8	123.4
C6-P8-C9	99.0
C6-P8-C10	101.8
C9-P8-C10	98.9

C#CC/C=C\C(=C)P(C)C

bond	length (Å)
C1#C2	1.205
C2-C3	1.464
C3-C4	1.504
C4=C5	1.337
C5-C6	1.477
C6=C7	1.339
C6-P8	1.836
P8-C9	1.839
P8-C10	1.840

angle	value (degrees)
C1-C2-C3	178.6
C2-C3-C4	111.4
C3-C4-C5	125.2
C4-C5-C6	125.6
C5-C6-C7	122.1
C5-C6-P8	119.9
C7-C6-P8	118.0
C6-P8-C9	99.2
C6-P8-C10	100.8
C9-P8-C10	98.4

C#CC/C=C/C(=C)S

bond	length (Å)
C1#C2	1.205
C2-C3	1.460
C3-C4	1.504
C4=C5	1.336
C5-C6	1.460
C6=C7	1.341
C6-S8	1.767

angle	value (degrees)
C1-C2-C3	179.5
C2-C3-C4	114.5
C3-C4-C5	124.9
C4-C5-C6	125.4
C5-C6-C7	120.9
C5-C6-S8	115.9
C7-C6-S8	123.2

C#CC/C=C\C(=C)S

bond	length (Å)
C1#C2	1.205
C2-C3	1.464
C3-C4	1.505
C4=C5	1.338
C5-C6	1.469
C6=C7	1.339
C6-S8	1.771

angle	value (degrees)
C1-C2-C3	178.6
C2-C3-C4	111.8
C3-C4-C5	125.8
C4-C5-C6	125.4
C5-C6-C7	124.0
C5-C6-S8	116.5
C7-C6-S8	119.3